## Reaction enthalpies from bond strengths, computed (gas phase, 298.15 K, bond dissociation enthalpies in kJ/mol, ±2 kJ/mol)

CC(=O)Oc1csc(C(C)=O)n1 + O → CC(=O)O + CC(=O)c1nc(O)cs1: ΔH -16.3 kJ/mol
  broken: C-O in CC(=O)Oc1csc(C(C)=O)n1 305.3, O-H in O 496.4
  formed: C-O in CC(=O)O 457.5, O-H in CC(=O)c1nc(O)cs1 360.5

CC(=O)Oc1csc(C(N)=O)n1 + O → CC(=O)Oc1csc(C(=O)O)n1 + N: ΔH 20.9 kJ/mol
  broken: C-N in CC(=O)Oc1csc(C(N)=O)n1 434.6, O-H in O 496.4
  formed: C-O in CC(=O)Oc1csc(C(=O)O)n1 461.5, N-H in N 448.6

CC(=O)Oc1csc(C)n1 + ClCl → Cl + Cc1nc(OC(=O)CCl)cs1: ΔH -94.9 kJ/mol
  broken: H-C in CC(=O)Oc1csc(C)n1 410.4, Cl-Cl in ClCl 242.0
  formed: H-Cl in Cl 431.1, C-Cl in Cc1nc(OC(=O)CCl)cs1 316.2

CC(=O)Oc1csc(C2CC2)n1 + Cl → ClC1CC1 + CC(=O)Oc1cscn1: ΔH 61.5 kJ/mol
  broken: C-C in CC(=O)Oc1csc(C2CC2)n1 484.3, Cl-H in Cl 431.1
  formed: C-Cl in ClC1CC1 383.8, C-H in CC(=O)Oc1cscn1 470.1

CC(=O)Oc1csc(Cl)n1 + OO → Oc1csc(Cl)n1 + CC(=O)OO: ΔH -37.5 kJ/mol
  broken: C-O in CC(=O)Oc1csc(Cl)n1 427.9, O-O in OO 209.5
  formed: C-O in Oc1csc(Cl)n1 483.3, O-O in CC(=O)OO 191.6